Geometry, calculated (gas phase, Å, at the energy minimum):

15
C5H5BrClNO2
H 0.62 1.83 0.83
O -0.04 -2.01 -1.38
H 1.99 -2.04 0.30
C -1.67 0.38 -0.81
Br -0.85 0.47 2.29
C 0.36 0.78 0.80
H 0.33 0.85 -1.32
Cl -2.18 2.08 -0.86
H -2.25 -0.11 -0.03
H -1.90 -0.07 -1.77
C -0.19 0.29 -0.54
C 1.56 -0.12 1.06
C 0.34 -1.14 -0.64
N 1.40 -1.24 0.25
O 2.47 0.06 1.81
SMILES: O=C1NC(=O)[C@H](Br)[C@@H]1CCl